**Computed conformers (isolated molecules, atoms numbered as in the SMILES, hydrogens last, ±0.4 kJ/mol)**

**OCc1cscc1Cl**

conformer,shape,ΔE (kJ/mol)
1,H9-O1-C2-C3 66°; O1-C2-C3-C4 110°,0.00
2,H9-O1-C2-C3 -179°; O1-C2-C3-C4 0°,1.82

**Oc1cscc1C1CC1**

conformer,shape,ΔE (kJ/mol)
1,H10-O1-C2-C3 -171°; C5-C6-C7-C8 112°,0.00
2,H10-O1-C2-C3 0°; C5-C6-C7-C8 88°,4.17
3,H10-O1-C2-C3 179°; C5-C6-C7-C8 -144°,14.49

**Oc1cscc1Cc1ccccc1**

conformer,shape,ΔE (kJ/mol)
1,H14-O1-C2-C3 -154°; C5-C6-C7-C8 124°; C6-C7-C8-C9 -47°,0.00
2,H14-O1-C2-C3 -155°; C5-C6-C7-C8 125°; C6-C7-C8-C9 126°,0.03
3,H14-O1-C2-C3 1°; C5-C6-C7-C8 96°; C6-C7-C8-C9 90°,6.05
4,H14-O1-C2-C3 2°; C5-C6-C7-C8 90°; C6-C7-C8-C9 77°,6.31
5,H14-O1-C2-C3 -1°; C5-C6-C7-C8 -57°; C6-C7-C8-C9 110°,8.50

**Oc1cscc1Cl**

conformer,shape,ΔE (kJ/mol)
1,H8-O1-C2-C3 -179°,0.00
2,H8-O1-C2-C3 0°,9.74

**Sc1ccsc1**

conformer,shape,ΔE (kJ/mol)
1,H7-S1-C2-C3 179°,0.00
2,H7-S1-C2-C3 0°,0.69

**Sc1cscc1C1CC1**

conformer,shape,ΔE (kJ/mol)
1,H10-S1-C2-C3 -142°; C5-C6-C7-C8 93°,0.00
2,H10-S1-C2-C3 9°; C5-C6-C7-C8 103°,2.86
3,H10-S1-C2-C3 99°; C5-C6-C7-C8 142°,11.25
4,H10-S1-C2-C3 -2°; C5-C6-C7-C8 -143°,12.26